Distorted molecules: computed positions (Å), displacements from the relaxed shape (Å), forces (eV/Å, ±0.009) and work on the way back, half of force times distance (eV); atoms in the order of the SMILES, hydrogens last

C#CC1=C[C@@H](F)C1

12
positions, displacements, forces, work
C 2.647 -1.086 1.028 -0.054 -0.169 0.023 0.161 0.341 0.140 0.032
C 1.500 -0.689 0.759 -0.088 -0.110 0.078 5.854 -2.408 1.405 0.070
C 0.367 -0.234 0.246 0.062 -0.077 -0.013 -3.852 2.227 -2.496 0.189
C -0.924 -0.176 0.623 0.018 0.135 -0.120 11.981 -12.906 21.071 2.028
C -1.600 0.245 -0.217 -0.026 -0.093 0.239 -10.806 6.330 -22.678 2.864
F -2.375 1.291 -0.008 -0.053 -0.180 0.194 -1.519 1.610 0.500 0.056
C -0.043 0.490 -1.037 0.096 -0.123 -0.061 -2.530 4.058 7.677 0.605
H 3.733 -1.354 1.295 0.057 -0.136 -0.006 -2.626 0.549 -0.542 0.111
H -1.230 -0.873 1.566 0.118 -0.096 -0.062 0.171 2.201 -1.415 0.052
H -2.197 -0.414 -1.237 -0.022 -0.100 -0.149 1.421 1.209 3.333 0.324
H 0.154 1.558 -1.064 0.043 -0.114 -0.107 -0.011 0.311 0.725 0.057
H 0.192 0.241 -1.903 0.070 0.062 0.036 1.757 -3.523 -7.721 0.187

Sum of the work: 6.574 eV. Energy above the relaxed shape: 5.990 eV

C=C[C@@H](S/C=C\OC(F)(F)F)[Si](C)(C)C

30
positions, displacements, forces, work
C 2.789 -0.578 1.286 0.007 -0.012 0.031 0.324 0.908 -1.693 0.031
C 1.467 -0.443 1.308 0.011 -0.013 -0.006 -0.636 -0.038 0.881 0.006
C 0.646 0.339 0.347 0.004 0.022 0.034 0.238 -0.566 -1.147 0.025
S -0.650 -0.740 -0.384 0.013 -0.012 0.013 -0.183 0.226 0.062 0.002
C 0.310 -1.969 -1.148 0.000 0.003 -0.011 -0.164 0.620 0.429 0.001
C -0.144 -2.857 -2.001 0.021 0.018 -0.013 -1.592 -0.711 -0.463 0.020
O -1.542 -2.886 -2.292 -0.024 -0.019 0.009 1.793 0.670 0.618 0.025
C -1.847 -3.469 -3.438 0.009 0.019 0.007 -1.051 -1.151 -0.092 0.016
F -1.301 -2.919 -4.520 -0.030 0.021 -0.010 0.147 -0.248 0.310 0.006
F -1.541 -4.802 -3.430 -0.025 -0.022 0.010 0.201 0.945 -0.294 0.014
F -3.162 -3.388 -3.535 0.002 0.011 0.052 -0.255 -0.019 -0.470 0.013
Si -0.223 1.853 1.064 -0.042 -0.008 -0.006 1.415 0.865 -0.147 0.033
C -1.153 2.732 -0.289 -0.026 -0.012 -0.017 0.791 0.010 0.539 0.015
C 1.222 2.938 1.700 0.032 -0.003 -0.025 -2.731 0.315 0.692 0.053
C -1.335 1.358 2.423 -0.012 0.027 -0.021 -0.436 -1.166 0.454 0.018
H 3.333 -1.099 2.036 0.007 -0.001 0.014 0.276 -0.314 0.353 -0.004
H 3.338 -0.116 0.428 -0.016 0.020 -0.015 -0.276 -0.483 0.956 0.010
H 0.892 -0.900 2.123 -0.014 -0.019 -0.011 0.218 0.108 -0.242 0.001
H 1.273 0.698 -0.504 -0.008 0.031 -0.001 -0.298 -0.136 0.544 0.001
H 1.320 -2.028 -0.827 -0.030 -0.004 0.021 0.787 -0.066 0.104 0.011
H 0.385 -3.696 -2.404 -0.040 -0.032 0.021 0.373 -0.075 -0.098 0.007
H -1.594 3.623 0.132 0.002 -0.025 0.010 -0.295 0.277 0.007 0.004
H -0.495 3.022 -1.098 -0.029 -0.018 -0.010 0.172 0.081 -0.189 0.002
H -1.899 2.084 -0.681 0.012 -0.028 0.008 -0.795 -0.388 -0.375 0.001
H 1.743 2.437 2.478 -0.021 0.011 -0.018 0.650 -0.485 0.554 0.014
H 0.762 3.844 2.163 -0.021 -0.011 0.004 0.389 -0.479 -0.366 0.002
H 1.862 3.244 0.926 -0.017 0.015 -0.004 0.957 0.351 -0.993 0.004
H -0.805 0.814 3.214 -0.022 0.013 -0.016 0.052 0.105 -0.157 -0.001
H -2.117 0.662 2.063 -0.007 -0.012 -0.011 0.245 0.448 0.130 0.004
H -1.800 2.203 2.901 -0.002 0.002 0.002 -0.317 0.392 0.093 -0.001

Sum of the work: 0.334 eV. Energy above the relaxed shape: 0.335 eV